Electron affinities of radicals (calculated, isolated molecules, 298.15 K, ±0.5 kcal/mol)

| radical | anion | electron affinity (kcal/mol) |
| --- | --- | --- |
| CN(C)C1CCN([NH])CC1 | CN(C)C1CCN([NH-])CC1 | 4.7 |